## Proton affinities of C=CC(S)OC=CO (calculated, gas phase, 298.15 K, from a machine-learned potential, ±0.5 kcal/mol)

| ion formed | atom | proton affinity (kcal/mol) |
| --- | --- | --- |
| C=CC(S)[OH+]C=CO | O | 192.4 |
| C=CC(S)OC=C[OH2+] | O | 182.1 |